# Computed tautomers (isolated molecules, 298.15 K, machine-learned potential, ±0.7 kcal/mol)

| tautomer A | tautomer B | ΔH (A to B) (kcal/mol) | ΔG (A to B) (kcal/mol) | B at equilibrium (%) |
| --- | --- | --- | --- | --- |
| CC(=O)CC(=O)NCCc1ccccc1 | C=C(O)CC(=O)NCCc1ccccc1 | 9.5 | 10.2 | <1 |
| CC(=O)CC(=O)NCCc1ccccc1 | CC(O)=CC(O)=NCCc1ccccc1 | 14.4 | 15.1 | <1 |
| CC(=O)CC(=O)NCCc1ccccc1 | CC(=O)CC(O)=NCCc1ccccc1 | 13.5 | 13.9 | <1 |
| CC(=O)CC(=O)NCCc1ccccc1 | CC(=O)C=C(O)NCCc1ccccc1 | 3.7 | 3.8 | <1 |